Geometry (computed, gas phase, Å, at the energy minimum):

26
C11H13NO
C 0.123 2.924 1.506
H 1.087 3.344 1.160
O -0.897 3.553 1.382
C -1.433 0.332 0.860
H 1.761 1.106 0.639
H 2.661 -2.209 -2.420
H -2.084 0.994 0.287
C 0.596 -2.353 -2.985
C 0.212 1.544 2.119
H -1.948 -0.778 -1.390
H -1.530 -2.283 -3.272
C 1.649 -1.898 -2.201
H 0.751 1.639 3.065
N -0.113 0.246 0.234
H -1.102 0.084 2.987
H 1.354 -0.257 1.693
H -1.917 1.601 2.575
C -0.696 -1.942 -2.674
C 0.940 0.609 1.160
H 0.777 -3.015 -3.819
C 0.124 -0.626 -0.811
C -1.157 0.892 2.259
H 2.263 -0.716 -0.531
C -0.937 -1.094 -1.603
C 1.425 -1.048 -1.126
H -1.906 -0.652 0.908
SMILES: O=C[C@H]1CCN(c2ccccc2)C1